Isomers (computed, gas phase, 298.15 K, ±0.6 kcal/mol):

**C9H13ClN4O2S**

isomer: relative enthalpy (kcal/mol)
O=S(=O)(N[C@H]1CCC[C@@H](Cl)C1)c1nccnn1: 2.0
CN[C@H]1[C@]2(Cl)CS[C@@](C#N)(NC)N[C@]12C(=O)O: 0.0

**C11H14S**

C#CC/C=C\S[C@H](C=C)C1CC1: 92.2
C#C[C@H](C=C)S/C=C/C1CCC1: 92.1
C=CC[C@H]1CC[C@@H]1c1cccs1: 35.9
C=C(C)c1ccc(C2CCC2)s1: 30.9
c1ccc(CSCC2CC2)cc1: 22.9
CC(C)/C=C/C=C/c1cccs1: 22.1
CSCc1cccc(C2CC2)c1: 20.7
C=CCCSCc1ccccc1: 17.1
CSC/C=C/Cc1ccccc1: 15.0
C=C(C)[C@H](SC)c1ccccc1: 13.7
CCCC(=S)c1ccc(C)cc1: 6.7
S[C@H]1CC[C@@H](c2ccccc2)C1: 0.0